Isomers of C7H14N2OS (computed, isolated molecules, 298.15 K, machine-learned potential, ±0.2 kcal/mol)

isomer: relative enthalpy (kcal/mol)
CSCN(C)/C=C\NC(C)=O: 0.0
CSCN(C)/C=C/NC(C)=O: 0.6